**Proton affinities of Nc1cc(C(=O)O)on1 (computed, isolated molecules, 298.15 K, ±0.5 kcal/mol)**

ion formed: atom | proton affinity (kcal/mol)
Nc1cc(C(=O)O)o[nH+]1: N | 208.4
[NH3+]c1cc(C(=O)O)on1: N | 193.7
Nc1cc(C(O)=[OH+])on1: O | 192.1
Nc1cc(C(=O)[OH2+])on1: O | 171.2